Isomers, computed (gas phase, 298.15 K):

C5H12NO4P (±0.009 eV)

isomer: relative enthalpy (eV)
- CP(C)[C@@H](O)[C@H](O)C[N+](=O)[O-]: 0.000
- CP(C)[C@@H](O)[C@@H](O)C[N+](=O)[O-]: 0.027

C7H8O2 (±0.018 eV)

- OC(O)c1ccccc1: 0.000
- C/C(O)=C/c1ccco1: 0.840
- CC(=O)C/C=C\C=C=O: 1.412
- C=Cc1cocc1OC: 1.921

C5H9NO3Si (±0.009 eV)

- CC(=O)/C=N/OC(=O)C[SiH3]: 0.000
- CC(=O)/C=N\OC(=O)C[SiH3]: 0.187